Conformers, computed (gas phase, atoms numbered as in the SMILES, hydrogens last, ±0.1 kcal/mol)

CCC(O)(O)C(=O)O

conformer: shape | energy above the lowest (kcal/mol)
1: C1-C2-C3-O4 175°; C2-C3-O4-H14 152°; C2-C3-O5-H15 133°; C2-C3-C6-O7 -132°; C3-C6-O8-H16 177°; hydrogen bond O5-H···O7 2.02 Å | 0.00
2: C1-C2-C3-O4 65°; C2-C3-O4-H14 -81°; C2-C3-O5-H15 -149°; C2-C3-C6-O7 134°; C3-C6-O8-H16 -177°; hydrogen bond O5-H···O7 2.11 Å | 0.73
3: C1-C2-C3-O4 61°; C2-C3-O4-H14 -56°; C2-C3-O5-H15 -176°; C2-C3-C6-O7 -13°; C3-C6-O8-H16 180° | 1.81
4: C1-C2-C3-O4 -47°; C2-C3-O4-H14 -108°; C2-C3-O5-H15 -140°; C2-C3-C6-O7 128°; C3-C6-O8-H16 -176°; hydrogen bond O5-H···O7 2.02 Å | 2.08
5: C1-C2-C3-O4 -56°; C2-C3-O4-H14 165°; C2-C3-O5-H15 -180°; C2-C3-C6-O7 12°; C3-C6-O8-H16 -177° | 2.38

C[C@H](OS(C)(=O)=O)c1ccc(C#N)cc1

1: C1-C2-O3-S4 158°; C2-O3-S4-C5 95°; C1-C2-C8-C9 58° | 0.00
2: C1-C2-O3-S4 160°; C2-O3-S4-C5 95°; C1-C2-C8-C9 57° | 0.00
3: C1-C2-O3-S4 168°; C2-O3-S4-C5 -151°; C1-C2-C8-C9 -108° | 1.10
4: C1-C2-O3-S4 73°; C2-O3-S4-C5 150°; C1-C2-C8-C9 -101° | 1.31
5: C1-C2-O3-S4 153°; C2-O3-S4-C5 -172°; C1-C2-C8-C9 69° | 1.41

O=[N+]([O-])Cc1cccc(O[N+](=O)[O-])c1

1: O1-N2-C4-C5 -88°; N2-C4-C5-C6 -89°; C8-C9-O10-N11 -98°; C9-O10-N11-O12 0° | 0.00
2: O1-N2-C4-C5 93°; N2-C4-C5-C6 83°; C8-C9-O10-N11 -90°; C9-O10-N11-O12 -1° | 0.17

O=Cc1cc(Cc2ccccc2)oc1C(=O)O

1: O1-C2-C3-C4 179°; C4-C5-C6-C7 0°; C5-C6-C7-C8 -86°; O13-C14-C15-O16 1°; C14-C15-O17-H27 0°; hydrogen bond O17-H···O1 1.68 Å | 0.00
2: O1-C2-C3-C4 -1°; C4-C5-C6-C7 -5°; C5-C6-C7-C8 91°; O13-C14-C15-O16 180°; C14-C15-O17-H27 -180° | 0.55
3: O1-C2-C3-C4 -180°; C4-C5-C6-C7 -102°; C5-C6-C7-C8 -69°; O13-C14-C15-O16 -1°; C14-C15-O17-H27 0°; hydrogen bond O17-H···O1 1.68 Å | 0.66
4: O1-C2-C3-C4 0°; C4-C5-C6-C7 -112°; C5-C6-C7-C8 -84°; O13-C14-C15-O16 -180°; C14-C15-O17-H27 -180° | 0.98
5: O1-C2-C3-C4 0°; C4-C5-C6-C7 112°; C5-C6-C7-C8 105°; O13-C14-C15-O16 179°; C14-C15-O17-H27 180° | 0.98

CC(C)CNC(=O)OCC(C)C

1: C1-C2-C4-N5 -62°; C2-C4-N5-C6 -78°; C4-N5-C6-O7 -8°; N5-C6-O8-C9 177°; C6-O8-C9-C10 -82° | 0.00
2: C1-C2-C4-N5 -61°; C2-C4-N5-C6 -78°; C4-N5-C6-O7 -4°; N5-C6-O8-C9 -178°; C6-O8-C9-C10 83° | 0.01
3: C1-C2-C4-N5 -62°; C2-C4-N5-C6 -99°; C4-N5-C6-O7 -2°; N5-C6-O8-C9 -177°; C6-O8-C9-C10 82° | 0.22
4: C1-C2-C4-N5 61°; C2-C4-N5-C6 -100°; C4-N5-C6-O7 -4°; N5-C6-O8-C9 179°; C6-O8-C9-C10 -180° | 0.43
5: C1-C2-C4-N5 -176°; C2-C4-N5-C6 -101°; C4-N5-C6-O7 -5°; N5-C6-O8-C9 179°; C6-O8-C9-C10 -177° | 0.44

CC(=O)O/C=C/C=N/[SiH3]

1: C1-C2-O4-C5 178°; C2-O4-C5-C6 177°; C5-C6-C7-N8 179° | 0.00
2: C1-C2-O4-C5 -179°; C2-O4-C5-C6 -178°; C5-C6-C7-N8 4° | 2.34
3: C1-C2-O4-C5 -180°; C2-O4-C5-C6 1°; C5-C6-C7-N8 180° | 3.51
4: C1-C2-O4-C5 -180°; C2-O4-C5-C6 6°; C5-C6-C7-N8 4° | 4.91